Bond dissociation enthalpies, computed (gas phase, 298.15 K, ±0.6 kcal/mol)

COC(=O)c1cc(S)cc(NC(C)=O)c1

| bond | radicals formed | bond dissociation enthalpy (kcal/mol) |
| --- | --- | --- |
| C-H | COC(=O)c1[c]c(NC(C)=O)cc(S)c1 + hydrogen atom, [H] | 115.1 |
| C-H | COC(=O)c1[c]c(S)cc(NC(C)=O)c1 + hydrogen atom, [H] | 114.8 |
| C-H | COC(=O)c1cc(S)[c]c(NC(C)=O)c1 + hydrogen atom, [H] | 113.0 |
| C-N | COC(=O)c1c[c]cc(S)c1 + CC([NH])=O | 110.6 |
| C-C | CO[C]=O + CC(=O)Nc1c[c]cc(S)c1 | 108.1 |
| C-O | methoxy radical, C[O] + CC(=O)Nc1cc(S)cc([C]=O)c1 | 101.1 |
| C-H | [CH2]OC(=O)c1cc(S)cc(NC(C)=O)c1 + hydrogen atom, [H] | 99.3 |
| N-H | COC(=O)c1cc(S)cc([N]C(C)=O)c1 + hydrogen atom, [H] | 98.0 |
| C-H | [CH2]C(=O)Nc1cc(S)cc(C(=O)OC)c1 + hydrogen atom, [H] | 97.9 |
| C-C | COC(=O)c1cc(S)cc(N[C]=O)c1 + methyl radical, [CH3] | 88.5 |
| C-O | methyl radical, [CH3] + CC(=O)Nc1cc(S)cc(C([O])=O)c1 | 88.1 |
| C-S | COC(=O)c1c[c]cc(NC(C)=O)c1 + sulfanyl radical, [SH] | 88.0 |
| C-N | COC(=O)c1cc([NH])cc(S)c1 + acetyl radical, C[C]=O | 84.5 |
| S-H | COC(=O)c1cc([S])cc(NC(C)=O)c1 + hydrogen atom, [H] | 82.0 |

COC(=O)c1cc(SC)cc(-c2ccccc2)c1

| bond | radicals formed | bond dissociation enthalpy (kcal/mol) |
| --- | --- | --- |
| C-C | COC(=O)c1c[c]cc(SC)c1 + phenyl radical, [c]1ccccc1 | 118.3 |
| C-H | COC(=O)c1[c]c(-c2ccccc2)cc(SC)c1 + hydrogen atom, [H] | 114.2 |
| C-H | COC(=O)c1[c]c(SC)cc(-c2ccccc2)c1 + hydrogen atom, [H] | 113.6 |
| C-H | COC(=O)c1cc(SC)[c]c(-c2ccccc2)c1 + hydrogen atom, [H] | 113.2 |
| C-H | COC(=O)c1cc(SC)cc(-c2cc[c]cc2)c1 + hydrogen atom, [H] | 113.0 |
| C-H | COC(=O)c1cc(SC)cc(-c2c[c]ccc2)c1 + hydrogen atom, [H] | 112.7 |
| C-H | COC(=O)c1cc(SC)cc(-c2[c]cccc2)c1 + hydrogen atom, [H] | 112.6 |
| C-C | CO[C]=O + CSc1c[c]cc(-c2ccccc2)c1 | 107.9 |
| C-O | methoxy radical, C[O] + CSc1cc([C]=O)cc(-c2ccccc2)c1 | 100.6 |
| C-H | [CH2]OC(=O)c1cc(SC)cc(-c2ccccc2)c1 + hydrogen atom, [H] | 99.1 |
| C-H | [CH2]Sc1cc(C(=O)OC)cc(-c2ccccc2)c1 + hydrogen atom, [H] | 94.4 |
| C-O | methyl radical, [CH3] + CSc1cc(C([O])=O)cc(-c2ccccc2)c1 | 87.6 |
| C-S | COC(=O)c1c[c]cc(-c2ccccc2)c1 + C[S] | 86.9 |
| C-S | COC(=O)c1cc([S])cc(-c2ccccc2)c1 + methyl radical, [CH3] | 68.3 |